## Reaction enthalpies from bond strengths, computed (isolated molecules, 298.15 K, bond dissociation enthalpies in kcal/mol, from a machine-learned potential, ±0.6 kcal/mol)

C=Cc1nc2ccc(CN)cc2[nH]1 + chlorine (ClCl) -> C=Cc1nc2ccc(CCl)cc2[nH]1 + NCl; broken C-N in C=Cc1nc2ccc(CN)cc2[nH]1 72.4, Cl-Cl in chlorine (ClCl) 57.8; formed C-Cl in C=Cc1nc2ccc(CCl)cc2[nH]1 70.8, N-Cl in NCl 61.3; ΔH 130.2 - 132.1 = -1.9 kcal/mol

C=Cc1nc2ccc(Cc3ccccc3)cc2[nH]1 + chloromethane (CCl) -> toluene (Cc1ccccc1) + C=Cc1nc2ccc(CCl)cc2[nH]1; broken C-C in C=Cc1nc2ccc(Cc3ccccc3)cc2[nH]1 89.7, C-Cl in chloromethane (CCl) 83.6; formed C-C in toluene (Cc1ccccc1) 103.0, C-Cl in C=Cc1nc2ccc(CCl)cc2[nH]1 70.8; ΔH 173.3 - 173.8 = -0.5 kcal/mol